**Binding of pairs of molecules (computed, gas phase, best geometry found, against the relaxed molecules far apart, ±0.4 kJ/mol)**

| pair | energy gained on contact (kJ/mol) |
| --- | --- |
| chloride ([Cl-]) with cyclohexane (C1CCCCC1) | 8 |
| NCCOC=O with pyrrole (c1cc[nH]c1) | 35 |